## Computed geometry and vibrations of N#C/C=C/CF, C4H4FN (gas phase, Å, at the energy minimum)

10
N#C/C=C/CF
C -0.5200 0.2780 1.4160
F 0.6344 -0.1699 2.0219
H -1.2854 0.5069 -0.6268
C 0.6538 -0.2997 -0.6975
H -1.3516 -0.3237 1.7859
H -0.6810 1.3139 1.7176
C 0.7012 -0.3849 -2.1236
C -0.4217 0.1744 -0.0650
N 0.7483 -0.4599 -3.2784
H 1.5220 -0.6351 -0.1501

Harmonic vibrations (cm^-1): 130, 147, 202, 250, 463, 516, 644, 787, 933, 980, 1037, 1048, 1134, 1277, 1288, 1321, 1425, 1504, 1702, 2281, 3049, 3094, 3184, 3215
Zero-point energy: 45.2 kcal/mol
Entropy at 298.15 K (vibrations below 60 cm^-1 counted as 60): 325.8 J/(mol K)
Rotational constants (GHz): 16.395, 1.566, 1.442